Calculated bonds broken and formed (isolated molecules, 298.15 K, bond dissociation enthalpies in kcal/mol, machine-learned potential, ±0.6 kcal/mol):

CN(CCc1ccccc1)C(=O)CC1CC1 + F -> O=C(F)CC1CC1 + CNCCc1ccccc1: ΔH 12.1 kcal/mol
  broken: C-N in CN(CCc1ccccc1)C(=O)CC1CC1 92.2, F-H in F 136.3
  formed: C-F in O=C(F)CC1CC1 121.7, N-H in CNCCc1ccccc1 94.7

COC(=O)c1nnns1 + ClCl -> COC(=O)Cl + Clc1nnns1: ΔH -17.7 kcal/mol
  broken: C-C in COC(=O)c1nnns1 104.7, Cl-Cl in ClCl 57.8
  formed: C-Cl in COC(=O)Cl 86.0, C-Cl in Clc1nnns1 94.2